Enthalpies of isomers (calculated, isolated molecules, 298.15 K):

**C9H11NO3 (±2 kJ/mol)**

isomer,ΔH relative to the lowest isomer listed (kJ/mol)
C#CN1CC[C@H](OC(C)=O)CC1=O,141
CC(=O)[C@H]1C(=O)NC(=O)[C@@H]1C1CC1,0
C#C[C@H]1CCN(C(=O)OC)C(=O)C1,133
C#C[C@H]1CCN(OC(C)=O)C(=O)C1,255
COC[C@H]1C(=O)N[C@@H]1c1ccco1,164

**C8H17N5O3S (±1.1 kJ/mol)**

isomer,ΔH relative to the lowest isomer listed (kJ/mol)
NN[C@]1(S(N)(=O)=O)[C@H]2CCC[C@H]2CN1/C=N/O,0
NN[C@]1(S(N)(=O)=O)[C@H]2CCC[C@@H]2CN1/C=N\O,28
NN[C@]1(S(N)(=O)=O)[C@@H]2CCC[C@H]2CN1/C=N\O,34
NN[C@]1(S(N)(=O)=O)[C@@H]2CCC[C@H]2CN1/C=N/O,25